Conformers, computed (isolated molecules, atoms numbered as in the SMILES, hydrogens last, ±0.4 kJ/mol):

CN(C)[C@H](O)S

{"conformer": "1", "shape": "C1-N2-C4-O5 -168°; N2-C4-O5-H14 -164°; N2-C4-S6-H15 66°", "relative_energy_kj_per_mol": 0.0}
{"conformer": "2", "shape": "C1-N2-C4-O5 54°; N2-C4-O5-H14 -75°; N2-C4-S6-H15 174°", "relative_energy_kj_per_mol": 2.3}
{"conformer": "3", "shape": "C1-N2-C4-O5 -167°; N2-C4-O5-H14 42°; N2-C4-S6-H15 -73°", "relative_energy_kj_per_mol": 2.7}
{"conformer": "4", "shape": "C1-N2-C4-O5 55°; N2-C4-O5-H14 -73°; N2-C4-S6-H15 -34°", "relative_energy_kj_per_mol": 4.8}
{"conformer": "5", "shape": "C1-N2-C4-O5 -53°; N2-C4-O5-H14 -67°; N2-C4-S6-H15 39°", "relative_energy_kj_per_mol": 8.9}

COC(=O)[C@H](O)S

{"conformer": "1", "shape": "C1-O2-C3-O4 3°; O2-C3-C5-O6 -151°; C3-C5-O6-H12 -31°; C3-C5-S7-H13 55°; hydrogen bond O6-H···O4 2.19 Å", "relative_energy_kj_per_mol": 0.0}
{"conformer": "2", "shape": "C1-O2-C3-O4 2°; O2-C3-C5-O6 -166°; C3-C5-O6-H12 -21°; C3-C5-S7-H13 -62°; hydrogen bond O6-H···O4 2.10 Å", "relative_energy_kj_per_mol": 3.2}
{"conformer": "3", "shape": "C1-O2-C3-O4 2°; O2-C3-C5-O6 -162°; C3-C5-O6-H12 -31°; C3-C5-S7-H13 178°; hydrogen bond O6-H···O4 2.17 Å", "relative_energy_kj_per_mol": 3.3}
{"conformer": "4", "shape": "C1-O2-C3-O4 -1°; O2-C3-C5-O6 46°; C3-C5-O6-H12 -54°; C3-C5-S7-H13 53°", "relative_energy_kj_per_mol": 8.8}
{"conformer": "5", "shape": "C1-O2-C3-O4 0°; O2-C3-C5-O6 46°; C3-C5-O6-H12 -60°; C3-C5-S7-H13 -163°", "relative_energy_kj_per_mol": 10.3}